**Proton affinities (calculated, isolated molecules, 298.15 K, machine-learned potential, ±1.8 kJ/mol)**

**CCC(CN)CCCl**

| ion formed | atom | proton affinity (kJ/mol) |
| --- | --- | --- |
| CCC(C[NH3+])CCCl | N | 940.1 |

**CCC(Cl)CN**

| ion formed | atom | proton affinity (kJ/mol) |
| --- | --- | --- |
| CCC(Cl)C[NH3+] | N | 909.3 |

**CCCC(C)CN**

| ion formed | atom | proton affinity (kJ/mol) |
| --- | --- | --- |
| CCCC(C)C[NH3+] | N | 929.2 |